**Bond lengths and angles of c1cc2c(C[C@@H]3CCNC3)nccc2nn1, computed (gas phase, atoms numbered as in the SMILES, hydrogens last)**

| bond | length (Å) |
| --- | --- |
| C1:C2 | 1.371 |
| C2:C3 | 1.405 |
| C3:C4 | 1.433 |
| C4-C5 | 1.501 |
| C5-C6 | 1.534 |
| C6-C7 | 1.545 |
| C7-C8 | 1.542 |
| C8-N9 | 1.468 |
| N9-C10 | 1.461 |
| C4:N11 | 1.314 |
| N11:C12 | 1.364 |
| C12:C13 | 1.366 |
| C13:C14 | 1.412 |
| C14:N15 | 1.367 |
| N15:N16 | 1.300 |
| N16:C1 | 1.360 |
| C14:C3 | 1.408 |
| C10-C6 | 1.527 |

| angle | value (degrees) |
| --- | --- |
| C2-C1-N16 | 124.0 |
| C1-C2-C3 | 117.1 |
| C2-C3-C4 | 125.5 |
| C2-C3-C14 | 116.2 |
| C4-C3-C14 | 118.3 |
| C3-C4-C5 | 121.4 |
| C3-C4-N11 | 121.7 |
| C5-C4-N11 | 116.8 |
| C4-C5-C6 | 113.5 |
| C5-C6-C7 | 110.0 |
| C5-C6-C10 | 112.8 |
| C7-C6-C10 | 102.2 |
| C6-C7-C8 | 105.1 |
| C7-C8-N9 | 103.9 |